Calculated bond dissociation enthalpy by substituent (isolated molecules, 298.15 K, ±0.02 eV):

substituent: molecule, product, bond dissociation enthalpy (eV)
H: Cc1ccc2cccnc2c1, Cc1[c]cc2cccnc2c1 + [H], 4.891
ethyl: CCc1ccc2ccc(C)cc2n1, CCc1ccc2c[c]c(C)cc2n1 + [H], 4.892
methyl: Cc1ccc2ccc(C)nc2c1, Cc1[c]cc2ccc(C)nc2c1 + [H], 4.892
acetyl: CC(=O)c1ccc2ccc(C)cc2n1, CC(=O)c1ccc2c[c]c(C)cc2n1 + [H], 4.893
cyclopropyl: Cc1ccc2ccc(C3CC3)nc2c1, Cc1[c]cc2ccc(C3CC3)nc2c1 + [H], 4.894
formyl: Cc1ccc2ccc(C=O)nc2c1, Cc1[c]cc2ccc(C=O)nc2c1 + [H], 4.894
vinyl: C=Cc1ccc2ccc(C)cc2n1, C=Cc1ccc2c[c]c(C)cc2n1 + [H], 4.895
carbamoyl: Cc1ccc2ccc(C(N)=O)nc2c1, Cc1[c]cc2ccc(C(N)=O)nc2c1 + [H], 4.896
hydroxymethyl: Cc1ccc2ccc(CO)nc2c1, Cc1[c]cc2ccc(CO)nc2c1 + [H], 4.897
chloro: Cc1ccc2ccc(Cl)nc2c1, Cc1[c]cc2ccc(Cl)nc2c1 + [H], 4.899
methoxy: COc1ccc2ccc(C)cc2n1, COc1ccc2c[c]c(C)cc2n1 + [H], 4.900
methylsulfonyl: Cc1ccc2ccc(S(C)(=O)=O)nc2c1, Cc1[c]cc2ccc(S(C)(=O)=O)nc2c1 + [H], 4.900

ethynyl: C#CCC(O)CNC(C)=O, C#C[CH]C(O)CNC(C)=O + [H], 3.930
dimethylamino: CC(=O)NCC(O)CN(C)C, CC(=O)NCC(O)[CH]N(C)C + [H], 4.099
cyano: CC(=O)NCC(O)CC#N, CC(=O)NCC(O)[CH]C#N + [H], 4.136
methoxy: COCC(O)CNC(C)=O, CO[CH]C(O)CNC(C)=O + [H], 4.192
nitro: CC(=O)NCC(O)C[N+](=O)[O-], CC(=O)NCC(O)[CH][N+](=O)[O-] + [H], 4.275
isopropyl: CC(=O)NCC(O)CC(C)C, CC(=O)NCC(O)[CH]C(C)C + [H], 4.311
benzyl: CC(=O)NCC(O)CCc1ccccc1, CC(=O)NCC(O)[CH]Cc1ccccc1 + [H], 4.313
methyl: CCC(O)CNC(C)=O, C[CH]C(O)CNC(C)=O + [H], 4.342
bromo: CC(=O)NCC(O)CBr, CC(=O)NCC(O)[CH]Br + [H], 4.359
hydroxymethyl: CC(=O)NCC(O)CCO, CC(=O)NCC(O)[CH]CO + [H], 4.375
methylsulfonyl: CC(=O)NCC(O)CS(C)(=O)=O, CC(=O)NCC(O)[CH]S(C)(=O)=O + [H], 4.401
H: CC(=O)NCC(C)O, [CH2]C(O)CNC(C)=O + [H], 4.450

dimethylamino: COCOCN(C)C, [CH2]OCOCN(C)C + [H], 4.201
trimethylsilyl: COCOC[Si](C)(C)C, [CH2]OCOC[Si](C)(C)C + [H], 4.205
methoxy: COCOCOC, [CH2]OCOCOC + [H], 4.211
dimethylphosphino: COCOCP(C)C, [CH2]OCOCP(C)C + [H], 4.211
silyl: COCOC[SiH3], [CH2]OCOC[SiH3] + [H], 4.211
acetyl: COCOCC(C)=O, [CH2]OCOCC(C)=O + [H], 4.215
carboxy: COCOCC(=O)O, [CH2]OCOCC(=O)O + [H], 4.217
4-nitrophenyl: COCOCc1ccc([N+](=O)[O-])cc1, [CH2]OCOCc1ccc([N+](=O)[O-])cc1 + [H], 4.225
trifluoromethoxy: COCOCOC(F)(F)F, [CH2]OCOCOC(F)(F)F + [H], 4.230
chloromethyl: COCOCCCl, [CH2]OCOCCCl + [H], 4.231
cyanomethyl: COCOCCC#N, [CH2]OCOCCC#N + [H], 4.238
carbamoyl: COCOCC(N)=O, [CH2]OCOCC(N)=O + [H], 4.250